Computed conformers (gas phase, atoms numbered as in the SMILES, hydrogens last, ±0.4 kJ/mol):

**N#CC[C@@H]1C=C[C@@H]([C@H]2CO2)C=C1**

conformer	shape	energy above the lowest (kJ/mol)
1	C2-C3-C4-C5 -176°; C6-C7-C8-C9 -143°	0.0
2	C2-C3-C4-C5 -61°; C6-C7-C8-C9 -145°	0.7
3	C2-C3-C4-C5 63°; C6-C7-C8-C9 -141°	1.6
4	C2-C3-C4-C5 63°; C6-C7-C8-C9 96°	3.1
5	C2-C3-C4-C5 61°; C6-C7-C8-C9 -20°	9.1

**N#CC[C@@H]1C=C[C@H](CF)C=C1**

conformer	shape	energy above the lowest (kJ/mol)
1	C2-C3-C4-C5 62°; C6-C7-C8-F9 173°	0.0
2	C2-C3-C4-C5 -175°; C6-C7-C8-F9 62°	2.4
3	C2-C3-C4-C5 -61°; C6-C7-C8-F9 -63°	2.9
4	C2-C3-C4-C5 -61°; C6-C7-C8-F9 62°	3.3
5	C2-C3-C4-C5 63°; C6-C7-C8-F9 -63°	13.1